Distorted molecules: computed positions (Å) and forces (meV/Å, ±9); atoms in the order of the SMILES, hydrogens last

## FC(F)(F)O[C@@H]1N[C@@H]1C1CC1

Energy above the relaxed shape: 5131 meV

atom x y z Fx Fy Fz
F1 -1.940 1.612 0.389 489 1181 -432
C2 -0.843 2.353 0.498 4271 876 -3361
F3 -0.545 3.382 -0.373 -3233 42 -1551
F4 -0.738 2.955 1.583 -2399 1922 5719
O5 0.333 1.748 0.335 342 -3760 -183
C6 0.499 0.589 1.191 -2079 7636 2133
N7 1.494 -0.117 0.703 9286 -4522 2052
C8 0.240 -0.652 0.660 -4027 -7125 3918
C9 -0.442 -1.118 -0.526 -1429 2181 -1412
C10 0.179 -0.529 -1.923 143 -7146 6343
C11 0.125 -2.100 -1.413 6613 3645 2598
H12 0.513 0.977 2.224 -512 -920 -346
H13 2.120 -0.678 1.588 -2031 2461 -3629
H14 -0.024 -1.435 1.699 581 1825 -3041
H15 -1.528 -1.073 -0.373 374 -62 -438
H16 0.982 -0.016 -1.647 3262 2119 136
H17 -0.541 -0.363 -2.512 -4718 1955 -4785
H18 -0.451 -2.796 -1.803 -2479 -2893 -2200
H19 1.181 -2.468 -0.964 -2456 584 -1522

## O=[N+]([O-])c1ccc(CC=S)cc1

Energy above the relaxed shape: 6729 meV

atom x y z Fx Fy Fz
O1 3.049 1.540 2.252 1389 -494 1554
N2 2.153 0.776 2.576 -3398 2535 816
O3 1.649 0.601 3.756 2077 -179 -3060
C4 1.258 0.570 1.405 -2740 -6626 1852
C5 0.021 -0.520 1.636 12801 9540 10396
C6 -0.534 -0.832 0.680 -12994 -7104 -13102
C7 -0.363 -0.477 -0.694 6990 2340 5520
C8 -1.081 -0.911 -1.683 -5513 54 -10869
C9 -2.290 0.094 -1.884 -1927 -3168 564
S10 -3.909 -0.256 -1.615 2231 411 -240
C11 0.738 0.240 -0.977 3355 1965 2302
C12 1.729 0.583 0.150 -794 3427 -1285
H13 -0.281 -0.629 2.568 -980 -791 4133
H14 -1.553 -1.425 0.938 2167 869 -1173
H15 -1.442 -1.863 -1.663 -1290 -2573 714
H16 -0.552 -0.984 -2.918 -1048 687 3705
H17 -2.035 1.028 -2.269 558 1607 -421
H18 0.955 0.702 -1.935 -10 -626 -82
H19 2.573 1.378 0.170 -871 -1873 -1324

## C=C[C@@H](N)OC/C=C\S(C)(=O)=O

Energy above the relaxed shape: 2128 meV

atom x y z Fx Fy Fz
C1 -0.240 0.481 -3.009 -2713 2658 7070
C2 -1.249 1.077 -2.138 2076 -1683 -5610
C3 -1.084 1.423 -0.720 -113 2196 -1336
N4 -2.289 1.077 -0.032 678 -1149 -2773
O5 0.146 0.873 -0.314 187 321 1987
C6 0.452 1.381 1.020 5767 -265 -3163
C7 1.757 0.617 1.534 -5061 -3777 -1271
C8 1.763 -0.776 1.701 1865 4719 321
S9 0.427 -1.820 1.589 4518 -7069 -559
C10 0.431 -2.340 -0.109 1308 -725 -756
O11 -0.793 -1.237 1.746 -4973 3343 1376
O12 0.770 -3.023 2.391 -465 2501 -1170
H13 0.658 0.276 -2.455 469 -338 -477
H14 -0.352 0.317 -3.997 -519 -480 -2899
H15 -2.176 1.401 -2.673 675 -299 965
H16 -0.996 2.575 -0.697 -109 -1414 234
H17 -2.285 0.076 0.039 -374 -472 345
H18 -2.253 1.471 0.825 -299 1190 3445
H19 -0.280 1.179 1.643 -3665 -762 2993
H20 0.696 2.444 0.936 -263 -78 140
H21 2.648 1.085 1.614 2558 1660 332
H22 2.764 -1.102 1.990 -647 -891 -62
H23 0.244 -1.443 -0.742 -2 -860 414
H24 1.435 -2.829 -0.372 -1422 806 415
H25 -0.355 -3.135 -0.173 523 868 34

## O=C[C@@H](CCO)Cc1ccc(Cl)cc1

Energy above the relaxed shape: 622 meV

atom x y z Fx Fy Fz
O1 -2.489 2.599 1.278 288 -1288 -2222
C2 -2.183 1.990 0.229 -579 2462 2916
C3 -0.953 1.190 0.139 -1501 -2749 -984
C4 -0.026 1.241 1.277 1263 1262 417
C5 0.659 2.628 1.361 2561 -3563 -319
O6 1.407 2.780 0.150 -320 235 -25
C7 -1.518 -0.293 -0.088 1463 -289 -1108
C8 -0.408 -1.305 -0.495 -1189 1427 1256
C9 0.049 -2.223 0.437 1740 -1019 -1746
C10 1.117 -3.104 0.100 -1690 1147 257
C11 1.658 -3.034 -1.159 -342 714 -772
Cl12 2.913 -4.084 -1.598 787 -687 -224
C13 1.205 -2.113 -2.105 -924 1365 206
C14 0.164 -1.208 -1.743 1421 -1216 -669
H15 -2.834 2.092 -0.650 53 -250 -67
H16 -0.459 1.414 -0.771 594 454 -1027
H17 -0.549 1.089 2.190 -586 -139 895
H18 0.736 0.460 1.216 -62 187 -230
H19 1.378 2.581 2.183 -208 198 186
H20 -0.024 3.360 1.512 -2060 2321 307
H21 1.823 3.641 0.178 70 58 -82
H22 -2.245 -0.334 -0.905 -91 384 152
H23 -2.001 -0.641 0.798 -343 -137 698
H24 -0.391 -2.316 1.378 -647 25 1338
H25 1.438 -3.846 0.785 335 -450 515
H26 1.663 -2.001 -3.089 -40 -329 363
H27 -0.159 -0.443 -2.439 6 -124 -32